Acidities of CC(=O)CC=C(C)c1ccc(F)cc1, calculated (gas phase, 298.15 K, from a machine-learned potential, ±0.6 kcal/mol)

| ion formed | atom | deprotonation enthalpy (kcal/mol) |
| --- | --- | --- |
| CC(=O)[CH-]C=C(C)c1ccc(F)cc1 | C | 343.7 |
| [CH2-]C(=O)CC=C(C)c1ccc(F)cc1 | C | 359.0 |